Calculated conformers (isolated molecules, atoms numbered as in the SMILES, hydrogens last, ±0.4 kJ/mol)

C1C[C@H]2CCC[C@@]23CS[C@H]3C1

| conformer | shape | energy above the lowest (kJ/mol) |
| --- | --- | --- |
| 1 | differs in other angles | 0.00 |
| 2 | C4 on C3 equatorial; C6 on C7 equatorial; C8 on C7 axial; S9 on C10 axial | 3.63 |

C1C[C@H]2CCC[C@]23CSC[C@H]3C1

| conformer | shape | energy above the lowest (kJ/mol) |
| --- | --- | --- |
| 1 | C4 on C3 equatorial; C6 on C7 axial; C8 on C7 equatorial; C10 on C11 equatorial | 0.00 |
| 2 | differs in other angles | 13.90 |
| 3 | differs in other angles | 22.77 |